**Bond dissociation enthalpies, calculated (gas phase, 298.15 K, ±0.5 kcal/mol)**

CC(=O)NC(=O)C=CC(O)CC(=O)O:

| bond | radicals formed | bond dissociation enthalpy (kcal/mol) |
| --- | --- | --- |
| C-C | [CH3] + O=[C]NC(=O)C=CC(O)CC(=O)O | 90.2 |
| C-N | C[C]=O + [NH]C(=O)C=CC(O)CC(=O)O | 99.8 |
| C-N | CC([NH])=O + O=[C]C=CC(O)CC(=O)O | 100.9 |
| C-C | CC(=O)N[C]=O + [CH]=CC(O)CC(=O)O | 100.1 |
| C-C | [CH]=CC(=O)NC(C)=O + O=C(O)C[CH]O | 99.0 |
| C-O | CC(=O)NC(=O)C=C[CH]CC(=O)O + [OH] | 82.6 |
| C-C | CC(=O)NC(=O)C=C[CH]O + [CH2]C(=O)O | 65.7 |
| C-C | [CH2]C(O)C=CC(=O)NC(C)=O + O=[C]O | 95.2 |
| C-O | CC(=O)NC(=O)C=CC(O)C[C]=O + [OH] | 110.8 |
| C-H | [CH2]C(=O)NC(=O)C=CC(O)CC(=O)O + [H] | 97.7 |
| N-H | CC(=O)[N]C(=O)C=CC(O)CC(=O)O + [H] | 112.3 |
| C-H | CC(=O)NC(=O)[C]=CC(O)CC(=O)O + [H] | 111.1 |
| C-H | CC(=O)NC(=O)C=[C]C(O)CC(=O)O + [H] | 109.1 |
| C-H | CC(=O)NC(=O)C=C[C](O)CC(=O)O + [H] | 71.6 |
| O-H | CC(=O)NC(=O)C=CC([O])CC(=O)O + [H] | 109.2 |
| C-H | CC(=O)NC(=O)C=CC(O)[CH]C(=O)O + [H] | 96.5 |
| O-H | CC(=O)NC(=O)C=CC(O)CC([O])=O + [H] | 112.2 |

CC(=O)OC(=O)C=CC(C)O:

| bond | radicals formed | bond dissociation enthalpy (kcal/mol) |
| --- | --- | --- |
| C-C | [CH3] + CC(O)C=CC(=O)O[C]=O | 90.6 |
| C-O | C[C]=O + CC(O)C=CC([O])=O | 89.5 |
| C-O | CC([O])=O + CC(O)C=C[C]=O | 88.8 |
| C-C | CC(=O)O[C]=O + [CH]=CC(C)O | 101.7 |
| C-C | [CH]=CC(=O)OC(C)=O + C[CH]O | 99.2 |
| C-C | CC(=O)OC(=O)C=C[CH]O + [CH3] | 68.8 |
| C-O | C[CH]C=CC(=O)OC(C)=O + [OH] | 78.4 |
| C-H | [CH2]C(=O)OC(=O)C=CC(C)O + [H] | 97.7 |
| C-H | CC(=O)OC(=O)[C]=CC(C)O + [H] | 111.6 |
| C-H | CC(=O)OC(=O)C=[C]C(C)O + [H] | 108.0 |
| C-H | C[C](O)C=CC(=O)OC(C)=O + [H] | 67.7 |
| C-H | [CH2]C(O)C=CC(=O)OC(C)=O + [H] | 102.5 |
| O-H | CC(=O)OC(=O)C=CC(C)[O] + [H] | 106.9 |

CC(=O)OC(=O)C=CCO:

| bond | radicals formed | bond dissociation enthalpy (kcal/mol) |
| --- | --- | --- |
| C-C | [CH3] + O=[C]OC(=O)C=CCO | 90.6 |
| C-O | C[C]=O + [O]C(=O)C=CCO | 89.6 |
| C-O | CC([O])=O + O=[C]C=CCO | 88.9 |
| C-C | CC(=O)O[C]=O + [CH]=CCO | 102.2 |
| C-C | [CH]=CC(=O)OC(C)=O + [CH2]O | 99.7 |
| C-O | [CH2]C=CC(=O)OC(C)=O + [OH] | 77.0 |
| C-H | [CH2]C(=O)OC(=O)C=CCO + [H] | 98.7 |
| C-H | CC(=O)OC(=O)[C]=CCO + [H] | 112.4 |
| C-H | CC(=O)OC(=O)C=[C]CO + [H] | 108.0 |
| C-H | CC(=O)OC(=O)C=C[CH]O + [H] | 76.9 |
| O-H | CC(=O)OC(=O)C=CC[O] + [H] | 105.8 |

CC(=O)OC(O)C=CC(=O)C(C)=O:

| bond | radicals formed | bond dissociation enthalpy (kcal/mol) |
| --- | --- | --- |
| C-C | [CH3] + CC(=O)C(=O)C=CC(O)O[C]=O | 95.7 |
| C-O | C[C]=O + CC(=O)C(=O)C=CC([O])O | 100.7 |
| C-O | CC([O])=O + CC(=O)C(=O)C=C[CH]O | 62.3 |
| C-O | CC(=O)O[CH]C=CC(=O)C(C)=O + [OH] | 80.5 |
| C-C | CC(=O)O[CH]O + [CH]=CC(=O)C(C)=O | 100.5 |
| C-C | [CH]=CC(O)OC(C)=O + CC(=O)[C]=O | 96.3 |
| C-C | CC(=O)OC(O)C=C[C]=O + C[C]=O | 73.4 |
| C-C | CC(=O)OC(O)C=CC(=O)[C]=O + [CH3] | 84.0 |
| C-H | [CH2]C(=O)OC(O)C=CC(=O)C(C)=O + [H] | 98.5 |
| C-H | CC(=O)O[C](O)C=CC(=O)C(C)=O + [H] | 77.3 |
| O-H | CC(=O)OC([O])C=CC(=O)C(C)=O + [H] | 109.4 |
| C-H | CC(=O)OC(O)[C]=CC(=O)C(C)=O + [H] | 112.4 |
| C-H | CC(=O)OC(O)C=[C]C(=O)C(C)=O + [H] | 109.5 |
| C-H | [CH2]C(=O)C(=O)C=CC(O)OC(C)=O + [H] | 95.2 |

CC(=O)OC(O)C=CC=O:

| bond | radicals formed | bond dissociation enthalpy (kcal/mol) |
| --- | --- | --- |
| C-C | [CH3] + O=[C]OC(O)C=CC=O | 95.5 |
| C-O | C[C]=O + [O]C(O)C=CC=O | 100.5 |
| C-O | CC([O])=O + O=CC=C[CH]O | 64.1 |
| C-O | CC(=O)O[CH]C=CC=O + [OH] | 82.2 |
| C-C | CC(=O)O[CH]O + [CH]=CC=O | 100.7 |
| C-C | [CH]=CC(O)OC(C)=O + [CH]=O | 97.1 |
| C-H | [CH2]C(=O)OC(O)C=CC=O + [H] | 98.6 |
| C-H | CC(=O)O[C](O)C=CC=O + [H] | 79.8 |
| O-H | CC(=O)OC([O])C=CC=O + [H] | 109.3 |
| C-H | CC(=O)OC(O)[C]=CC=O + [H] | 112.5 |
| C-H | CC(=O)OC(O)C=[C]C=O + [H] | 110.4 |
| C-H | CC(=O)OC(O)C=C[C]=O + [H] | 90.3 |

CC(C)(C)C(O)C=CC(=O)CC(=O)O:

| bond | radicals formed | bond dissociation enthalpy (kcal/mol) |
| --- | --- | --- |
| C-C | [CH3] + C[C](C)C(O)C=CC(=O)CC(=O)O | 88.6 |
| C-C | C[C](C)C + O=C(O)CC(=O)C=C[CH]O | 57.4 |
| C-O | CC(C)(C)[CH]C=CC(=O)CC(=O)O + [OH] | 80.3 |
| C-C | CC(C)(C)[CH]O + [CH]=CC(=O)CC(=O)O | 99.3 |
| C-C | [CH]=CC(O)C(C)(C)C + O=[C]CC(=O)O | 98.5 |
| C-C | CC(C)(C)C(O)C=C[C]=O + [CH2]C(=O)O | 78.7 |
| C-C | [CH2]C(=O)C=CC(O)C(C)(C)C + O=[C]O | 85.5 |
| C-O | CC(C)(C)C(O)C=CC(=O)C[C]=O + [OH] | 109.5 |
| C-H | [CH2]C(C)(C)C(O)C=CC(=O)CC(=O)O + [H] | 102.6 |
| C-H | CC(C)(C)[C](O)C=CC(=O)CC(=O)O + [H] | 68.0 |
| O-H | CC(C)(C)C([O])C=CC(=O)CC(=O)O + [H] | 106.5 |
| C-H | CC(C)(C)C(O)[C]=CC(=O)CC(=O)O + [H] | 107.4 |
| C-H | CC(C)(C)C(O)C=[C]C(=O)CC(=O)O + [H] | 110.4 |
| C-H | CC(C)(C)C(O)C=CC(=O)[CH]C(=O)O + [H] | 90.8 |
| O-H | CC(C)(C)C(O)C=CC(=O)CC([O])=O + [H] | 110.5 |